Calculated electron affinities of radicals (isolated molecules, 298.15 K, from a machine-learned potential, ±2 kJ/mol):

| radical | anion | electron affinity (kJ/mol) |
| --- | --- | --- |
| O=C[CH]C(CS)c1ccc(Cl)cc1 | O=C[CH-]C(CS)c1ccc(Cl)cc1 | 230.4 |
| O=CCC(C[S])c1ccc(Cl)cc1 | O=CCC(C[S-])c1ccc(Cl)cc1 | 246.1 |